Conformers, calculated (gas phase, atoms numbered as in the SMILES, hydrogens last, machine-learned potential, ±0.1 kcal/mol):

C#C/C=C\S[C@@H](C=C)Oc1ccccc1:

conformer  shape                                                                                        ΔE (kcal/mol)
1          C3-C4-S5-C6 178°; C4-S5-C6-C7 -61°; S5-C6-C7-C8 123°; S5-C6-O9-C10 73°; C6-O9-C10-C11 -180°  0.00
2          C3-C4-S5-C6 169°; C4-S5-C6-C7 -64°; S5-C6-C7-C8 -15°; S5-C6-O9-C10 73°; C6-O9-C10-C11 1°     1.09
3          C3-C4-S5-C6 176°; C4-S5-C6-C7 -58°; S5-C6-C7-C8 121°; S5-C6-O9-C10 147°; C6-O9-C10-C11 16°   1.14
4          C3-C4-S5-C6 -173°; C4-S5-C6-C7 170°; S5-C6-C7-C8 114°; S5-C6-O9-C10 152°; C6-O9-C10-C11 17°  1.16

C=CCCBc1ccc([N+](=O)[O-])cc1:

conformer  shape                                                                                        ΔE (kcal/mol)
1          C1-C2-C3-C4 114°; C2-C3-C4-B5 -65°; C3-C4-B5-C6 148°; C4-B5-C6-C7 0°; C8-C9-N10-O11 1°       0.00
2          C1-C2-C3-C4 112°; C2-C3-C4-B5 -65°; C3-C4-B5-C6 146°; C4-B5-C6-C7 -2°; C8-C9-N10-O11 180°    0.00
3          C1-C2-C3-C4 119°; C2-C3-C4-B5 65°; C3-C4-B5-C6 -160°; C4-B5-C6-C7 -177°; C8-C9-N10-O11 178°  0.13
4          C1-C2-C3-C4 119°; C2-C3-C4-B5 177°; C3-C4-B5-C6 164°; C4-B5-C6-C7 180°; C8-C9-N10-O11 -180°  0.21
5          C1-C2-C3-C4 179°; C2-C3-C4-B5 -180°; C3-C4-B5-C6 -180°; C4-B5-C6-C7 0°; C8-C9-N10-O11 0°     2.45

C=Cc1coc(Br)n1:

conformer  shape              ΔE (kcal/mol)
1          C1-C2-C3-C4 -180°  0.00
2          C1-C2-C3-C4 0°     1.85

C1C[C@@H]2N[C@@H]3SCC[C@@H]3[C@@H]2CS1:

conformer  shape                                 ΔE (kcal/mol)
1          N4 on C3 axial; C9 on C10 equatorial  0.00
2          differs in other angles               2.29
3          differs in other angles               2.49
4          differs in other angles               3.82

C1C[C@@H]2N[C@@H]3SCC[C@@H]3[C@H]2CS1:

conformer  shape                                      ΔE (kcal/mol)
1          N4 on C3 equatorial; C9 on C10 equatorial  0.00
2          differs in other angles                    2.83
3          differs in other angles                    4.51

C1C[C@@H]2N[C@@H]3SCC[C@H]3[C@@H]2CS1:

conformer  shape                    ΔE (kcal/mol)
1          differs in other angles  0.00
2          differs in other angles  0.43
3          differs in other angles  0.93
4          differs in other angles  1.39